**Calculated reaction enthalpies from bond strengths (isolated molecules, 298.15 K, bond dissociation enthalpies in kJ/mol, ±1.9 kJ/mol)**

CC=NCC(=O)O + Cl → O=C(O)Cl + CC=NC
Broken: C-C in CC=NCC(=O)O 336, Cl-H in Cl 431
Formed: C-Cl in O=C(O)Cl 352, C-H in CC=NC 373
ΔH = 767 - 725 = 42 kJ/mol